**Computed bond lengths and angles (gas phase, atoms numbered as in the SMILES, hydrogens last)**

CP(C)/C=C/C=C/Cc1ccccc1:

| bond | length (Å) |
| --- | --- |
| C1-P2 | 1.840 |
| P2-C3 | 1.840 |
| P2-C4 | 1.810 |
| C4=C5 | 1.343 |
| C5-C6 | 1.453 |
| C6=C7 | 1.340 |
| C7-C8 | 1.504 |
| C8-C9 | 1.503 |
| C9:C10 | 1.394 |
| C10:C11 | 1.391 |
| C11:C12 | 1.391 |
| C12:C13 | 1.391 |
| C13:C14 | 1.391 |
| C14:C9 | 1.394 |
| C1-H15 | 1.090 |
| C1-H16 | 1.091 |
| C1-H17 | 1.089 |
| C3-H18 | 1.090 |
| C3-H19 | 1.091 |
| C3-H20 | 1.089 |
| C4-H21 | 1.090 |
| C5-H22 | 1.086 |
| C6-H23 | 1.085 |
| C7-H24 | 1.086 |
| C8-H25 | 1.094 |
| C8-H26 | 1.093 |
| C10-H27 | 1.083 |
| C11-H28 | 1.081 |
| C12-H29 | 1.081 |
| C13-H30 | 1.081 |
| C14-H31 | 1.083 |

| angle | value (degrees) |
| --- | --- |
| C1-P2-C3 | 98.2 |
| C1-P2-C4 | 99.0 |
| C3-P2-C4 | 99.3 |
| P2-C4-C5 | 122.2 |
| C4-C5-C6 | 124.1 |
| C5-C6-C7 | 122.8 |
| C6-C7-C8 | 125.8 |
| C7-C8-C9 | 114.3 |
| C8-C9-C10 | 120.6 |
| C8-C9-C14 | 120.7 |
| C10-C9-C14 | 118.7 |
| C9-C10-C11 | 120.8 |
| C10-C11-C12 | 120.1 |
| C11-C12-C13 | 119.6 |

CP(C)/C=C/C=C\Cc1ccccc1:

| bond | length (Å) |
| --- | --- |
| C1-P2 | 1.840 |
| P2-C3 | 1.840 |
| P2-C4 | 1.811 |
| C4=C5 | 1.344 |
| C5-C6 | 1.453 |
| C6=C7 | 1.343 |
| C7-C8 | 1.499 |
| C8-C9 | 1.512 |
| C9:C10 | 1.392 |
| C10:C11 | 1.392 |
| C11:C12 | 1.389 |
| C12:C13 | 1.392 |
| C13:C14 | 1.389 |
| C14:C9 | 1.396 |
| C1-H15 | 1.091 |
| C1-H16 | 1.090 |
| C1-H17 | 1.089 |
| C3-H18 | 1.090 |
| C3-H19 | 1.089 |
| C3-H20 | 1.091 |
| C4-H21 | 1.090 |
| C5-H22 | 1.084 |
| C6-H23 | 1.084 |
| C7-H24 | 1.084 |
| C8-H25 | 1.090 |
| C8-H26 | 1.092 |
| C10-H27 | 1.083 |
| C11-H28 | 1.081 |
| C12-H29 | 1.081 |
| C13-H30 | 1.081 |
| C14-H31 | 1.083 |

| angle | value (degrees) |
| --- | --- |
| C1-P2-C3 | 98.3 |
| C1-P2-C4 | 99.1 |
| C3-P2-C4 | 99.1 |
| P2-C4-C5 | 122.0 |
| C4-C5-C6 | 123.5 |
| C5-C6-C7 | 126.1 |
| C6-C7-C8 | 126.8 |
| C7-C8-C9 | 111.8 |
| C8-C9-C10 | 121.1 |
| C8-C9-C14 | 120.1 |
| C10-C9-C14 | 118.8 |
| C9-C10-C11 | 120.8 |
| C10-C11-C12 | 120.1 |
| C11-C12-C13 | 119.6 |

CP(C)/C=C\C=C\Cc1ccccc1:

| bond | length (Å) |
| --- | --- |
| C1-P2 | 1.839 |
| P2-C3 | 1.839 |
| P2-C4 | 1.816 |
| C4=C5 | 1.346 |
| C5-C6 | 1.453 |
| C6=C7 | 1.340 |
| C7-C8 | 1.497 |
| C8-C9 | 1.511 |
| C9:C10 | 1.392 |
| C10:C11 | 1.392 |
| C11:C12 | 1.389 |
| C12:C13 | 1.392 |
| C13:C14 | 1.389 |
| C14:C9 | 1.396 |
| C1-H15 | 1.090 |
| C1-H16 | 1.089 |
| C1-H17 | 1.091 |
| C3-H18 | 1.090 |
| C3-H19 | 1.089 |
| C3-H20 | 1.091 |
| C4-H21 | 1.088 |
| C5-H22 | 1.086 |
| C6-H23 | 1.084 |
| C7-H24 | 1.086 |
| C8-H25 | 1.092 |
| C8-H26 | 1.092 |
| C10-H27 | 1.083 |
| C11-H28 | 1.081 |
| C12-H29 | 1.081 |
| C13-H30 | 1.081 |
| C14-H31 | 1.083 |

| angle | value (degrees) |
| --- | --- |
| C1-P2-C3 | 98.4 |
| C1-P2-C4 | 98.4 |
| C3-P2-C4 | 98.5 |
| P2-C4-C5 | 125.1 |
| C4-C5-C6 | 126.0 |
| C5-C6-C7 | 122.5 |
| C6-C7-C8 | 124.4 |
| C7-C8-C9 | 111.9 |
| C8-C9-C10 | 121.2 |
| C8-C9-C14 | 120.1 |
| C10-C9-C14 | 118.7 |
| C9-C10-C11 | 120.8 |
| C10-C11-C12 | 120.1 |
| C11-C12-C13 | 119.6 |